Reaction energies, calculated (gas phase, 298.15 K, from a machine-learned potential, ±0.6 kcal/mol)

reaction                                                                      type                                                               heat of reaction (kcal/mol)  ΔG (kcal/mol)
NCCNC(=O)NC(N)Cl + Cl (hydrogen chloride) → NCCNC(=O)NCN + ClCl (chlorine)    reverse of the chlorination of a saturated carbon                  33.1                         32.9
CCNC(=O)NCN + CN (methylamine) → NCCNC(=O)NCN + C (methane)                   reverse of the exchange of groups with methane                     -5.2                         -3.0
NCNC(=O)NC(Cl)CN + Cl (hydrogen chloride) → NCCNC(=O)NCN + ClCl (chlorine)    reverse of the chlorination of a saturated carbon                  33.1                         32.5
NCCN + NCNC(=O)O → NCCNC(=O)NCN + O (water)                                   reverse of the hydrolysis of the C(=O)-N bond                      -3.4                         -1.5
CCNC(=O)NCO + CN (methylamine) → NCCNC(=O)NCO + C (methane)                   reverse of the exchange of groups with methane                     -6.4                         -4.0
NCCNC(=O)NC(O)Cl + Cl (hydrogen chloride) → NCCNC(=O)NCO + ClCl (chlorine)    reverse of the chlorination of a saturated carbon                  32.0                         31.2
NCCNC(=O)O + NCO → NCCNC(=O)NCO + O (water)                                   reverse of the hydrolysis of the C(=O)-N bond                      -4.8                         -2.9
NCCN + O=C(O)NCO → NCCNC(=O)NCO + O (water)                                   reverse of the hydrolysis of the C(=O)-N bond                      -6.1                         -4.5
NC(Cl)CNC(=O)NCS + Cl (hydrogen chloride) → NCCNC(=O)NCS + ClCl (chlorine)    reverse of the chlorination of a saturated carbon                  34.7                         34.4
CCN (ethylamine) + CNC(=O)NCS → NCCNC(=O)NCS + C (methane)                    reverse of the exchange of groups with methane                     -4.7                         -2.2
NCCNC(=O)O + NCS → NCCNC(=O)NCS + O (water)                                   reverse of the hydrolysis of the C(=O)-N bond                      -1.9                         -0.2
NCCNC(=O)NC(S)Cl + Cl (hydrogen chloride) → NCCNC(=O)NCS + ClCl (chlorine)    reverse of the chlorination of a saturated carbon                  28.8                         28.5
NCNC(=O)NCCO → NCNC(=O)NCC=O + [H][H] (hydrogen)                              reverse of the hydrogenation of the C=O bond                       20.1                         10.8
NCC=O + NCNC(=O)O → NCNC(=O)NCC=O + O (water)                                 reverse of the hydrolysis of the C(=O)-N bond                      -2.1                         0.2
COC(O)CNC(=O)NCN → NCNC(=O)NCC=O + CO (methanol)                              reverse of the addition of methanol to the carbonyl group          16.2                         2.6
N#CC(O)CNC(=O)NCN → NCNC(=O)NCC=O + C#N (hydrogen cyanide)                    reverse of the addition of hydrogen cyanide to the carbonyl group  17.9                         7.0
NC(Cl)NC(=O)NCS + Cl (hydrogen chloride) → NCNC(=O)NCS + ClCl (chlorine)      reverse of the chlorination of a saturated carbon                  31.1                         30.5
NCNC(=O)O + NCS → NCNC(=O)NCS + O (water)                                     reverse of the hydrolysis of the C(=O)-N bond                      -2.9                         -1.2
NCN + O=C(O)NCS → NCNC(=O)NCS + O (water)                                     reverse of the hydrolysis of the C(=O)-N bond                      -4.4                         -3.4
NCNC(=O)NC(S)Cl + Cl (hydrogen chloride) → NCNC(=O)NCS + ClCl (chlorine)      reverse of the chlorination of a saturated carbon                  26.3                         25.6
O=C(NCS)NC(F)Cl + Cl (hydrogen chloride) → O=C(NCF)NCS + ClCl (chlorine)      reverse of the chlorination of a saturated carbon                  28.9                         28.5
NCS + O=C(O)NCF → O=C(NCF)NCS + O (water)                                     reverse of the hydrolysis of the C(=O)-N bond                      -3.7                         -2.0
NCF + O=C(O)NCS → O=C(NCF)NCS + O (water)                                     reverse of the hydrolysis of the C(=O)-N bond                      0.0                          1.4
O=C(NCF)NC(S)Cl + Cl (hydrogen chloride) → O=C(NCF)NCS + ClCl (chlorine)      reverse of the chlorination of a saturated carbon                  25.2                         25.2
NCBr + O=C(O)NCS → O=C(NCS)NCBr + O (water)                                   reverse of the hydrolysis of the C(=O)-N bond                      -0.5                         1.4
O=C(NCBr)NC(S)Cl + Cl (hydrogen chloride) → O=C(NCS)NCBr + ClCl (chlorine)    reverse of the chlorination of a saturated carbon                  26.6                         26.4
O=C(NCS)NCCl + Br (hydrogen bromide) → O=C(NCS)NCBr + Cl (hydrogen chloride)  reverse of the exchange of bromine for chlorine                    -2.2                         -2.1
NCNC(=O)NCS + Br (hydrogen bromide) → O=C(NCS)NCBr + N (ammonia)              reverse of the exchange of bromine for amino                       -2.5                         -2.6
NCS + O=C(O)NCCl → O=C(NCS)NCCl + O (water)                                   reverse of the hydrolysis of the C(=O)-N bond                      -3.8                         -1.8
O=C(NCO)NCS + Cl (hydrogen chloride) → O=C(NCS)NCCl + O (water)               reverse of the exchange of chlorine for hydroxyl                   -0.4                         -0.9
NCCl + O=C(O)NCS → O=C(NCS)NCCl + O (water)                                   reverse of the hydrolysis of the C(=O)-N bond                      -0.4                         1.4
O=C(NCCl)NC(S)Cl + Cl (hydrogen chloride) → O=C(NCS)NCCl + ClCl (chlorine)    reverse of the chlorination of a saturated carbon                  26.0                         25.7
NCS + O=C(O)NCS → O=C(NCS)NCS + O (water)                                     reverse of the hydrolysis of the C(=O)-N bond                      -4.2                         -2.0
O=C(NCS)NC(S)Cl + Cl (hydrogen chloride) → O=C(NCS)NCS + ClCl (chlorine)      reverse of the chlorination of a saturated carbon                  26.5                         26.4
C#CC(Cl)NCBr + Cl (hydrogen chloride) → C#CCNCBr + ClCl (chlorine)            reverse of the chlorination of a saturated carbon                  27.2                         26.8
C#CCNCN + Br (hydrogen bromide) → C#CCNCBr + N (ammonia)                      reverse of the exchange of bromine for amino                       -6.5                         -7.0
C#CCNCCl + Br (hydrogen bromide) → C#CCNCBr + Cl (hydrogen chloride)          reverse of the exchange of bromine for chlorine                    -2.6                         -2.5
C#CC (propyne) + CNCBr → C#CCNCBr + C (methane)                               reverse of the exchange of groups with methane                     -0.9                         0.5
C=CCNCC#N → C#CCNCC#N + [H][H] (hydrogen)                                     reverse of the hydrogenation of the C#C bond to C=C                42.5                         33.6
C#CCNCC + C#N (hydrogen cyanide) → C#CCNCC#N + C (methane)                    reverse of the exchange of groups with methane                     -6.9                         -6.3
C#CC(Cl)NCC#N + Cl (hydrogen chloride) → C#CCNCC#N + ClCl (chlorine)          reverse of the chlorination of a saturated carbon                  29.6                         29.1
C#CCNC(Cl)C#N + Cl (hydrogen chloride) → C#CCNCC#N + ClCl (chlorine)          reverse of the chlorination of a saturated carbon                  27.4                         27.0
C#CCNCC(=O)O + CO (methanol) → C#CCNCC(=O)OC + O (water)                      reverse of the hydrolysis of the C(=O)-O bond                      -4.8                         -3.4
C#CC (propyne) + CNCC(=O)OC → C#CCNCC(=O)OC + C (methane)                     reverse of the exchange of groups with methane                     -1.7                         -0.2
C#CCNC(Cl)C(=O)OC + Cl (hydrogen chloride) → C#CCNCC(=O)OC + ClCl (chlorine)  reverse of the chlorination of a saturated carbon                  30.3                         30.1
C#CCNCC(=O)OCCl + Cl (hydrogen chloride) → C#CCNCC(=O)OC + ClCl (chlorine)    reverse of the chlorination of a saturated carbon                  27.5                         26.6